Calculated conformers of C=CC/N=C(/CC#N)OC (isolated molecules, atoms numbered as in the SMILES, hydrogens last, ±0.1 kcal/mol):

conformer: shape | energy above the lowest (kcal/mol)
- 1: C1-C2-C3-N4 -1°; C2-C3-N4-C5 -175°; N4-C5-C6-C7 113°; N4-C5-O9-C10 170° | 0.00
- 2: C1-C2-C3-N4 3°; C2-C3-N4-C5 -90°; N4-C5-C6-C7 114°; N4-C5-O9-C10 167° | 0.36
- 3: C1-C2-C3-N4 130°; C2-C3-N4-C5 -174°; N4-C5-C6-C7 -113°; N4-C5-O9-C10 -175° | 0.41